Reaction enthalpies from bond strengths, computed (isolated molecules, 298.15 K, bond dissociation enthalpies in kJ/mol, from a machine-learned potential, ±2 kJ/mol):

NCCCCOP(=O)(O)O + O → O=P(O)(O)OCCCCO + N: ΔH 21.7 kJ/mol
  broken: C-N in NCCCCOP(=O)(O)O 385.5, O-H in O 496.4
  formed: C-O in O=P(O)(O)OCCCCO 411.6, N-H in N 448.6